## Calculated tautomeric equilibria (isolated molecules, 298.15 K, machine-learned potential, ±0.03 eV)

| tautomer A | tautomer B | ΔH (A to B) (eV) | ΔG (A to B) (eV) |
| --- | --- | --- | --- |
| CSCOC(O)C(O)=S | CSCOC(=O)C(O)S | -0.421 | -0.452 |
| CSCOC(O)=C(O)S | CSCOC(=O)C(O)S | -1.072 | -1.049 |
| CSCOC(O)C(=O)S | CSCOC(=O)C(O)S | -0.245 | -0.257 |
| CC1=NC=CC(=Cc2ccccc2)N1 | Cc1nccc(Cc2ccccc2)n1 | -0.545 | -0.558 |
| C=C1N=C(Cc2ccccc2)C=CN1 | Cc1nccc(Cc2ccccc2)n1 | -1.006 | -1.022 |
| C=C1N=CC=C(Cc2ccccc2)N1 | Cc1nccc(Cc2ccccc2)n1 | -1.017 | -1.033 |
| CC1=NC(=Cc2ccccc2)C=CN1 | Cc1nccc(Cc2ccccc2)n1 | -0.620 | -0.617 |